Distorted molecules: computed positions (bohr), relaxed positions (bohr), forces (hartree/bohr, ±0.00018) and work on the way back, half of force times distance (hartree); atoms in the order of the SMILES, hydrogens last

CCCOS(=O)(=O)O

atom x y z x0 y0 z0 Fx Fy Fz work
C1 1.357 0.064 -4.143 1.339 0.009 -4.122 -0.0101 -0.0474 -0.0039 0.0014
C2 -1.075 -0.648 -2.744 -1.116 -0.557 -2.735 -0.0278 0.0641 -0.0019 0.0035
C3 -1.243 0.655 -0.110 -1.234 0.654 -0.158 -0.0024 -0.0341 -0.0139 0.0003
O4 0.770 -0.549 1.389 0.758 -0.491 1.356 -0.0072 0.0145 0.0000 0.0005
S5 1.020 0.450 4.178 1.006 0.417 4.150 -0.0185 -0.0744 -0.0148 0.0016
O6 0.586 3.007 4.265 0.628 3.056 4.288 -0.0011 0.0614 0.0051 0.0015
O7 3.164 -0.830 5.109 3.174 -0.801 5.118 0.0027 0.0046 0.0096 0.0001
O8 -1.519 -0.758 5.381 -1.415 -0.791 5.424 0.0328 -0.0472 0.0143 0.0028
H9 1.620 2.026 -4.378 1.579 2.038 -4.381 -0.0004 0.0228 0.0000 0.0001
H10 2.883 -0.724 -3.021 2.956 -0.696 -3.066 0.0080 0.0019 -0.0053 0.0004
H11 1.326 -0.849 -6.044 1.350 -0.874 -5.978 0.0043 0.0075 0.0148 0.0004
H12 -1.435 -2.608 -2.562 -1.377 -2.590 -2.525 0.0025 -0.0199 0.0008 -0.0001
H13 -2.745 0.206 -3.813 -2.727 0.148 -3.811 0.0182 -0.0136 0.0113 0.0006
H14 -3.096 0.260 0.807 -3.033 0.304 0.779 0.0146 0.0046 -0.0048 0.0006
H15 -0.876 2.653 -0.243 -0.882 2.680 -0.235 0.0007 0.0057 0.0016 0.0001
H16 -1.018 -2.586 5.869 -1.010 -2.506 5.893 -0.0161 0.0495 -0.0129 0.0018

Sum of the work: 0.0156 hartree. Energy above the relaxed shape: 0.0159 hartree

CS(=O)(=O)N(F)C(=O)O

atom x y z x0 y0 z0 Fx Fy Fz work
C1 -0.259 0.517 2.888 -0.379 0.631 2.994 -0.0078 0.0088 0.0511 0.0037
S2 -1.809 -1.151 0.613 -1.729 -1.110 0.512 0.0826 0.1188 -0.0575 0.0086
O3 -2.810 -3.315 1.317 -2.458 -3.520 1.398 -0.0495 -0.1733 0.0716 0.0120
O4 -3.459 0.328 -0.805 -3.421 0.457 -0.900 -0.0310 0.0643 -0.0283 0.0049
N5 0.476 -1.430 -1.455 0.700 -1.559 -1.542 0.0735 -0.0110 -0.0266 0.0101
F6 2.459 -2.782 -0.379 2.491 -3.021 -0.302 0.0040 -0.0331 0.0229 0.0049
C7 2.208 0.719 -2.632 1.976 0.575 -2.704 -0.1812 -0.0218 -0.0013 0.0226
O8 4.298 0.721 -2.944 4.212 0.718 -2.760 0.1207 -0.0079 0.0038 -0.0048
O9 0.510 2.107 -3.707 0.393 2.195 -3.766 -0.0512 0.0455 -0.0115 0.0053
H10 0.420 2.280 2.137 0.258 2.443 2.267 -0.0018 0.0062 -0.0054 0.0003
H11 -1.857 0.858 4.175 -1.861 0.890 4.394 0.0092 0.0081 0.0054 0.0007
H12 1.292 -0.360 4.007 1.172 -0.466 3.773 -0.0152 -0.0052 -0.0170 0.0032
H13 -1.347 1.787 -3.153 -1.350 1.770 -3.362 0.0476 0.0005 -0.0071 0.0007

Sum of the work: 0.0722 hartree. Energy above the relaxed shape: 0.0738 hartree